## Conformers (calculated, isolated molecules, atoms numbered as in the SMILES, hydrogens last, machine-learned potential, ±0.004 eV)

### C=C[C@H](C#CC)S/C=C\[Si](C)(C)C

| conformer | shape | relative energy (eV) |
| --- | --- | --- |
| 1 | C1-C2-C3-C4 5°; C2-C3-S7-C8 66°; C3-S7-C8-C9 -178°; C8-C9-Si10-C11 -180° | 0.000 |
| 2 | C1-C2-C3-C4 4°; C2-C3-S7-C8 -166°; C3-S7-C8-C9 -135°; C8-C9-Si10-C11 -180° | 0.011 |
| 3 | C1-C2-C3-C4 -128°; C2-C3-S7-C8 -65°; C3-S7-C8-C9 -151°; C8-C9-Si10-C11 -178° | 0.020 |
| 4 | C1-C2-C3-C4 -123°; C2-C3-S7-C8 72°; C3-S7-C8-C9 -136°; C8-C9-Si10-C11 60° | 0.040 |

### C=C[C@H](C#N)S/C=C\C(=C)C

| conformer | shape | relative energy (eV) |
| --- | --- | --- |
| 1 | C1-C2-C3-C4 5°; C2-C3-S6-C7 64°; C3-S6-C7-C8 -180°; C7-C8-C9-C10 180° | 0.000 |
| 2 | C1-C2-C3-C4 4°; C2-C3-S6-C7 64°; C3-S6-C7-C8 -156°; C7-C8-C9-C10 -38° | 0.010 |
| 3 | C1-C2-C3-C4 8°; C2-C3-S6-C7 -168°; C3-S6-C7-C8 173°; C7-C8-C9-C10 -178° | 0.041 |

### C=C[C@H](C#N)S/C=C/C(=O)O

| conformer | shape | relative energy (eV) |
| --- | --- | --- |
| 1 | C1-C2-C3-C4 7°; C2-C3-S6-C7 61°; C3-S6-C7-C8 171°; C7-C8-C9-O10 -1°; C8-C9-O11-H18 -180° | 0.000 |
| 2 | C1-C2-C3-C4 6°; C2-C3-S6-C7 -163°; C3-S6-C7-C8 -167°; C7-C8-C9-O10 1°; C8-C9-O11-H18 180° | 0.048 |
| 3 | C1-C2-C3-C4 -128°; C2-C3-S6-C7 -65°; C3-S6-C7-C8 -174°; C7-C8-C9-O10 -1°; C8-C9-O11-H18 180° | 0.050 |
| 4 | C1-C2-C3-C4 8°; C2-C3-S6-C7 -166°; C3-S6-C7-C8 -179°; C7-C8-C9-O10 -180°; C8-C9-O11-H18 -180° | 0.066 |

### C=C[C@H](C#N)S/C=C\C(=O)O

| conformer | shape | relative energy (eV) |
| --- | --- | --- |
| 1 | C1-C2-C3-C4 4°; C2-C3-S6-C7 65°; C3-S6-C7-C8 -179°; C7-C8-C9-O10 0°; C8-C9-O11-H18 180° | 0.000 |
| 2 | C1-C2-C3-C4 5°; C2-C3-S6-C7 -172°; C3-S6-C7-C8 178°; C7-C8-C9-O10 0°; C8-C9-O11-H18 -180° | 0.052 |
| 3 | C1-C2-C3-C4 132°; C2-C3-S6-C7 70°; C3-S6-C7-C8 -178°; C7-C8-C9-O10 0°; C8-C9-O11-H18 180° | 0.084 |
| 4 | C1-C2-C3-C4 -125°; C2-C3-S6-C7 -65°; C3-S6-C7-C8 -179°; C7-C8-C9-O10 0°; C8-C9-O11-H18 180° | 0.091 |
| 5 | C1-C2-C3-C4 1°; C2-C3-S6-C7 -76°; C3-S6-C7-C8 176°; C7-C8-C9-O10 2°; C8-C9-O11-H18 -180° | 0.129 |

### C=C[C@H](C#N)S/C=C/C(C)C

| conformer | shape | relative energy (eV) |
| --- | --- | --- |
| 1 | C1-C2-C3-C4 9°; C2-C3-S6-C7 68°; C3-S6-C7-C8 -126°; C7-C8-C9-C10 117° | 0.000 |
| 2 | C1-C2-C3-C4 8°; C2-C3-S6-C7 66°; C3-S6-C7-C8 -128°; C7-C8-C9-C10 -124° | 0.009 |
| 3 | C1-C2-C3-C4 7°; C2-C3-S6-C7 63°; C3-S6-C7-C8 129°; C7-C8-C9-C10 5° | 0.010 |
| 4 | C1-C2-C3-C4 -122°; C2-C3-S6-C7 69°; C3-S6-C7-C8 -125°; C7-C8-C9-C10 -121° | 0.061 |
| 5 | C1-C2-C3-C4 -126°; C2-C3-S6-C7 66°; C3-S6-C7-C8 109°; C7-C8-C9-C10 -114° | 0.088 |

### C=C[C@H](C#N)S/C=C\C(C)C

| conformer | shape | relative energy (eV) |
| --- | --- | --- |
| 1 | C1-C2-C3-C4 5°; C2-C3-S6-C7 64°; C3-S6-C7-C8 -177°; C7-C8-C9-C10 122° | 0.000 |
| 2 | C1-C2-C3-C4 -121°; C2-C3-S6-C7 70°; C3-S6-C7-C8 -137°; C7-C8-C9-C10 133° | 0.040 |
| 3 | C1-C2-C3-C4 -122°; C2-C3-S6-C7 69°; C3-S6-C7-C8 -135°; C7-C8-C9-C10 127° | 0.041 |
| 4 | C1-C2-C3-C4 7°; C2-C3-S6-C7 -168°; C3-S6-C7-C8 -176°; C7-C8-C9-C10 117° | 0.042 |
| 5 | C1-C2-C3-C4 -128°; C2-C3-S6-C7 -66°; C3-S6-C7-C8 -145°; C7-C8-C9-C10 134° | 0.052 |